## Binding of pairs of molecules, calculated (gas phase, best geometry found, against the relaxed molecules far apart, machine-learned potential, ±0.004 eV)

| pair | interaction energy (eV) |
| --- | --- |
| C[C@@H](N)C(F)F with fluoroform, FC(F)F | -0.146 |
| CC#CN with phenol, Oc1ccccc1 | -0.342 |
| O=C1CC[C@@H]1F with formamide, NC=O | -0.363 |
| [SiH3]OCCCl with toluene, Cc1ccccc1 | -0.212 |
| C=CS with fluorobenzene, Fc1ccccc1 | -0.149 |
| OCC/C=C/P with furan, c1ccoc1 | -0.182 |
| C[SiH2]C(F)(F)F with pyridine, c1ccncc1 | -0.286 |
| methylphosphine, CP with indole, c1ccc2[nH]ccc2c1 | -0.186 |